Calculated geometry (gas phase, Å, at the energy minimum):

**C#C[C@H](O)Cc1coc([C@H](OCC)C2CCC2)n1, C14H19NO3**

Rotational constants (GHz): 0.545, 0.290, 0.235

37
C#C[C@H](O)Cc1coc([C@H](OCC)C2CCC2)n1
O -1.3505 -1.7894 0.3751
H -3.3998 -2.5645 2.8671
C 0.6138 1.8533 1.4270
C -0.5216 0.4683 0.2659
C -2.3790 -1.5041 1.3088
H 1.7303 3.4140 2.3252
C 3.0982 1.8460 1.7318
H -0.0842 0.8722 -2.4435
C -0.0590 -1.1901 -1.5087
H -1.8654 -0.5544 -3.4542
H -1.7053 -3.0263 2.6567
C 3.2931 2.2994 0.3436
C -0.4286 2.5249 0.8947
H -1.5667 -2.7062 -2.2140
C -0.8629 -0.9752 -3.5077
H 0.0574 -2.8753 -2.9009
H 3.8855 2.2817 2.3468
C -2.6163 -2.7445 2.1329
H -0.6122 -1.1414 -4.5523
H 1.6476 1.9316 3.2868
H -2.0794 -0.6677 1.9497
H 0.8309 -1.5243 -0.9785
C 0.1473 -0.1716 -2.6555
H -1.9855 -0.3742 -0.9847
N 0.5360 0.5248 1.0061
H -0.7645 3.5436 0.9268
H 3.5547 2.9916 -1.7992
C 1.7429 2.3256 2.2740
O -1.1731 1.6463 0.1532
H -3.2876 -1.2064 0.7722
H -2.9190 -3.5725 1.4949
C 3.4236 2.6725 -0.7953
O 3.2406 0.4484 1.8599
C -0.6800 -2.1638 -2.5351
C -1.0671 -0.7114 -0.4838
H 2.4488 0.0496 1.4705
H 1.1571 -0.2303 -3.0558

**C#C[C@H](O)Cc1coc([C@@H](OCC)C2CCC2)n1, C14H19NO3**

Rotational constants (GHz): 0.563, 0.285, 0.231

37
C#C[C@H](O)Cc1coc([C@@H](OCC)C2CCC2)n1
O 3.7312 -0.6991 0.2601
C -1.7299 2.0262 2.6355
H -2.5103 1.5852 3.2531
H 1.7080 -2.2604 3.9227
C 2.7583 -2.1237 1.9181
C -1.6898 0.8904 0.8141
H -3.2907 2.4724 1.0430
H -2.3416 0.6122 -3.4903
H -0.2026 2.6135 -2.5797
C -0.7868 0.9418 2.0663
C -1.0526 2.3087 -3.1878
H 3.0904 -2.5737 -1.4278
H -0.3638 -3.7061 -0.5218
C -0.0145 -2.6917 -0.5463
H -0.7455 2.3546 -4.2324
H -0.2727 1.5251 -0.6533
H -0.7041 0.1845 -2.9949
C 2.5640 -2.7050 -0.4814
H -0.6477 0.0229 2.6312
O -2.0201 0.8060 -1.5209
C 3.4180 -2.0317 0.6040
C -2.2321 2.2825 1.1964
H 2.4838 -3.7724 -0.2773
H -1.6532 3.0671 0.7075
H 2.8965 -0.2689 0.0261
H -1.2791 2.8573 3.1719
O -0.9664 -1.7085 -0.5727
C -1.0199 0.7335 -0.5307
H 4.3720 -2.5549 0.6634
C -1.5144 0.9059 -2.8473
H -1.8635 3.0178 -3.0323
N 1.0182 -0.7244 -0.5896
C -0.2654 -0.5580 -0.5906
C 1.2024 -2.1095 -0.5548
H 0.1928 1.3546 1.8212
H -2.4624 0.1274 0.9170
C 2.1936 -2.2016 2.9804

**C#C[C@H](O)[P@](C)[C@]1(O[C@@H](Br)c2nc[nH]n2)CC[C@H](Cl)[C@@H]1F, C12H15BrClFN3O2P**

Rotational constants (GHz): 0.239, 0.216, 0.137

36
C#C[C@H](O)[P@](C)[C@]1(O[C@@H](Br)c2nc[nH]n2)CC[C@H](Cl)[C@@H]1F
H -0.4682 2.8344 0.5445
C 1.7049 3.0174 0.1697
N -2.0343 -2.6346 2.4475
N -1.3728 -0.7117 3.2410
H 2.2216 -0.2870 -0.4890
Br 2.0134 -0.4323 3.3147
C 2.6405 1.8019 0.0672
C -1.2458 -2.1564 -2.3622
H 2.9244 1.4436 1.0521
Cl 4.1618 2.1314 -0.7920
H -1.9552 1.9168 -1.9676
C 0.4194 0.9511 -0.0338
N -0.8680 -2.3929 1.8166
C 0.2938 2.4752 -0.1436
H -2.1719 0.3977 -2.8308
C -0.5109 -1.2250 2.3284
O 0.4792 0.7442 1.3968
H 0.0103 2.7483 -1.1555
H 1.7613 3.4466 1.1664
F 1.7466 0.9665 -1.9805
H 1.2031 -1.1760 1.1005
C -2.1328 -2.7442 -2.9308
C -2.3182 -1.6251 3.2873
P -1.0545 0.0171 -0.7507
C -1.4625 0.9901 -2.2542
H 0.5198 -1.0338 -2.3342
H -2.5556 -3.4691 2.2485
H -0.5911 1.2093 -2.8686
H -0.1025 -2.5916 -0.0593
H -3.2021 -1.6004 3.8997
H 1.9978 3.7808 -0.5464
H -2.8921 -3.2759 -3.4485
C -0.2126 -1.4248 -1.6282
O 0.5061 -2.2574 -0.7364
C 1.8205 0.7159 -0.6162
C 0.7268 -0.5499 1.8476